Calculated electron affinities of radicals (gas phase, 298.15 K, ±0.5 kcal/mol)

radical	anion	electron affinity (kcal/mol)
O[N]Cc1cnc[nH]1	O[N-]Cc1cnc[nH]1	21.4
ONCC1=CN=C[N]1	ONCc1cnc[n-]1	68.3